Bond strengths (calculated, isolated molecules, 298.15 K, from a machine-learned potential, ±0.5 kcal/mol)

FC(F)(F)c1nnns1

bond	radicals formed	bond dissociation enthalpy (kcal/mol)
C-F	fluorine atom, [F] + F[C](F)c1nnns1	115.8
C-C	F[C](F)F + [c]1nnns1	105.3

CSN1CCC(C#N)C1

bond	radicals formed	bond dissociation enthalpy (kcal/mol)
C-C	CSN1C[CH]CC1 + [C]#N	117.7
C-H	CSN1C[CH]C(C#N)C1 + hydrogen atom, [H]	99.8
C-H	[CH2]SN1CCC(C#N)C1 + hydrogen atom, [H]	94.4
C-H	CSN1[CH]CC(C#N)C1 + hydrogen atom, [H]	91.2
C-H	CSN1[CH]C(C#N)CC1 + hydrogen atom, [H]	90.6
C-H	CSN1CC[C](C#N)C1 + hydrogen atom, [H]	89.3
N-S	C[S] + N#CC1CC[N]C1	58.8
C-S	methyl radical, [CH3] + N#CC1CCN([S])C1	57.6

CC#CCSSCBr

bond	radicals formed	bond dissociation enthalpy (kcal/mol)
C-C	methyl radical, [CH3] + [C]#CCSSCBr	126.5
C-C	[C]#CC + [CH2]SSCBr	118.1
C-H	CC#CCSS[CH]Br + hydrogen atom, [H]	94.1
C-H	[CH2]C#CCSSCBr + hydrogen atom, [H]	90.9
C-H	CC#C[CH]SSCBr + hydrogen atom, [H]	85.2
S-S	CC#CC[S] + [S]CBr	67.6
C-Br	[CH2]SSCC#CC + bromine atom, [Br]	63.9
C-S	CC#CCS[S] + [CH2]Br	57.5
C-S	[CH2]C#CC + [S]SCBr	48.3

COC=CCO

bond	radicals formed	bond dissociation enthalpy (kcal/mol)
C-H	COC=[C]CO + hydrogen atom, [H]	111.0
C-H	CO[C]=CCO + hydrogen atom, [H]	110.0
O-H	COC=CC[O] + hydrogen atom, [H]	106.0
C-O	methoxy radical, C[O] + [CH]=CCO	101.3
C-C	[CH]=COC + [CH2]O	99.0
C-H	[CH2]OC=CCO + hydrogen atom, [H]	98.6
C-O	[CH2]C=COC + hydroxyl radical, [OH]	79.6
C-H	COC=C[CH]O + hydrogen atom, [H]	78.8
C-O	methyl radical, [CH3] + [O]C=CCO	62.9